Relaxed molecules: calculated positions (Å); atoms in no particular order

atom x y z
C1 -0.164 0.210 -0.686
H2 -2.114 -0.661 -0.763
H3 -2.030 0.891 0.067
H4 -2.478 -0.967 1.606
N5 -0.260 0.705 3.052
C6 -1.458 -0.791 1.266
C7 0.746 1.169 -0.327
S8 -0.729 -2.453 1.177
C9 1.940 1.111 -1.095
C10 -1.510 -0.056 -0.088
C11 1.915 0.113 -2.025
S12 0.447 -0.763 -1.966
H13 0.472 -2.046 0.748
H14 2.774 1.783 -0.965
H15 2.676 -0.153 -2.740
C16 -0.790 0.026 2.279
H17 0.565 1.885 0.460

Bonds of each atom but hydrogen, with their lengths:
C1: C7 1.370, C10 1.497, S12 1.720
N5: C16 1.157
C6: H4 1.089, S8 1.817, C10 1.542, C16 1.463
C7: C1 1.370, C9 1.421, H17 1.079
S8: C6 1.817, H13 1.339
C9: C7 1.421, C11 1.364, H14 1.079
C10: C1 1.497, H2 1.089, H3 1.091, C6 1.542
C11: C9 1.364, S12 1.711, H15 1.078
S12: C1 1.720, C11 1.711
C16: N5 1.157, C6 1.463

Triple bond: N5#C16
Aromatic bonds: C1:C7, C1:S12, C7:C9, C9:C11, C11:S12

SMILES: N#C[C@H](S)Cc1cccs1

Atoms in the order of the SMILES: N5, C16, C6, S8, C10, C1, C7, C9, C11, S12

---

atom x y z
O1 1.345 1.295 0.392
H2 -1.637 -0.228 -0.307
H3 1.652 0.384 0.334
C4 -0.578 -0.088 -0.111
H5 0.300 -2.910 -0.365
H6 -0.561 1.671 1.057
O7 -0.415 -2.271 -0.400
C8 -0.043 1.277 0.177
H9 -0.293 1.934 -0.660
N10 0.232 -1.066 -0.117

Bonds of each atom but hydrogen, with their lengths:
O1: H3 0.963, C8 1.405
C4: H2 1.086, C8 1.494, N10 1.270
O7: H5 0.960, N10 1.397
C8: O1 1.405, C4 1.494, H6 1.095, H9 1.093
N10: C4 1.270, O7 1.397

Double bond: C4=N10

SMILES: OC/C=N/O

Atoms in the order of the SMILES: O1, C8, C4, N10, O7